# Computed isomers (gas phase, 298.15 K)

## C9H12O (±0.009 eV)

{"isomer": "CC#C[C@H]1C[C@@H]1/C=C/CO", "enthalpy_above_the_lowest_of_these_ev": 0.041}
{"isomer": "CC#C[C@H]1C[C@H]1/C=C\\CO", "enthalpy_above_the_lowest_of_these_ev": 0.035}
{"isomer": "CC#C[C@H]1C[C@@H]1/C=C\\CO", "enthalpy_above_the_lowest_of_these_ev": 0.127}
{"isomer": "CC#C[C@H]1C[C@H]1/C=C/CO", "enthalpy_above_the_lowest_of_these_ev": 0.000}

## C14H23NO (±0.03 eV)

{"isomer": "C#C[C@H]1C[C@H]2C[C@@H](N(C)C)[C@@H](C)C[C@@H]2CO1", "enthalpy_above_the_lowest_of_these_ev": 2.337}
{"isomer": "CC(C)(C)CC(=O)[C@H]1CCCC[C@H](C#N)C1", "enthalpy_above_the_lowest_of_these_ev": 0.000}

## C11H9BFN3O5S (±0.014 eV)

{"isomer": "O=C(O)OB(O)c1cccc([C@H](F)c2csnn2)c1/C=N/O", "enthalpy_above_the_lowest_of_these_ev": 0.000}
{"isomer": "O=C(O)OB(O)c1cccc([C@H](F)c2csnn2)c1/C=N\\O", "enthalpy_above_the_lowest_of_these_ev": 0.028}

## C5H5N9O (±0.011 eV)

{"isomer": "NC(=O)n1cnnc1/N=C\\n1ncnn1", "enthalpy_above_the_lowest_of_these_ev": 0.346}
{"isomer": "NC(=O)n1cnnc1/N=C/n1ncnn1", "enthalpy_above_the_lowest_of_these_ev": 0.000}